# Reaction thermochemistry (calculated, gas phase, 298.15 K, machine-learned potential, ±3 kJ/mol)

reaction: type; heat of reaction (kJ/mol)
- O=Cc1cccc(NCC(=O)O)c1 + hydrogen peroxide (OO) → O=C(O)CNc1cccc(C(=O)O)c1 + water (O): oxidation of the C(=O)-H group with hydrogen peroxide; -361.2
- O=Cc1cccc(NCC(=O)O)c1 + water (O) → O=C(O)CNc1cccc(C(O)O)c1: hydration of the carbonyl group; -6.8